# Calculated geometry and vibrations (gas phase, Å, at the energy minimum)

## CNc1ncnc(/C=N\O)c1OCC/C(=N/O)S(=O)(=O)CC=O, C11H15N5O6S

38
CNc1ncnc(/C=N\O)c1OCC/C(=N/O)S(=O)(=O)CC=O C11H15N5O6S
H 0.3597 -3.2052 -0.9598
H 3.8992 -1.1855 1.2286
C 2.2137 0.1005 1.9088
H 2.1474 -1.8861 -1.3970
N 1.3858 -0.2142 -1.3232
S 2.4420 1.3373 0.6522
N -0.7225 -2.4016 0.1435
H -2.5596 2.7689 0.1675
N -2.1908 1.1717 1.5039
O 0.7484 -3.2402 -1.8673
C -0.8289 1.3508 -1.9750
C -0.7751 -2.0217 1.4145
C -1.6179 -0.2525 -0.3974
C 1.3121 0.8773 -0.6718
C 2.8981 -1.2304 1.6764
H -0.2162 2.2446 -0.1022
H 2.6813 0.5796 2.7752
H 1.1500 -0.0239 2.1083
C -1.0409 -1.8682 -2.1857
O 2.3898 -2.2653 2.0265
H -0.3924 0.6745 -2.7088
O -1.9396 0.7090 -1.3165
H -3.5675 2.6990 1.6143
C -1.7130 0.0167 0.9856
H -2.2075 1.1526 2.5095
H -0.3733 -2.7108 2.1435
C -1.1580 -1.5054 -0.7673
C -3.0908 2.1019 0.8423
O 1.9158 2.5611 1.1810
O 3.7891 1.2678 0.1809
C 0.2395 1.8764 -1.0219
O 2.3931 -1.0639 -0.9371
N -0.1671 -2.6434 -2.7234
H -1.2912 2.1861 -2.4941
H 0.7221 2.7431 -1.4793
H -1.7157 -1.4028 -2.8910
H -3.8593 1.5805 0.2760
N -1.2596 -0.8784 1.8799

Harmonic vibrations (cm^-1): 37, 42, 50, 74, 81, 97, 107, 115, 122, 138, 147, 162, 179, 196, 200, 215, 225, 251, 253, 268, 286, 304, 312, 336, 362, 401, 434, 440, 469, 481, 485, 500, 522, 553, 578, 594, 608, 624, 640, 654, 667, 698, 750, 812, 823, 834, 863, 873, 894, 910, 955, 981, 987, 997, 998, 1027, 1048, 1054, 1088, 1127, 1129, 1157, 1164, 1178, 1198, 1218, 1243, 1254, 1261, 1313, 1314, 1342, 1348, 1376, 1388, 1418, 1420, 1424, 1449, 1460, 1467, 1480, 1483, 1500, 1510, 1519, 1543, 1571, 1603, 1630, 1642, 1689, 1773, 3019, 3039, 3050, 3054, 3074, 3101, 3123, 3124, 3134, 3149, 3195, 3211, 3284, 3604, 3624
Zero-point energy: 748.7 kJ/mol
Entropy at 298.15 K (vibrations below 60 cm^-1 counted as 60): 648.7 J/(mol K)
Rotational constants (GHz): 0.307, 0.260, 0.212

## CNc1ncnc(C[C@H]2SCC[C@H]2C(=O)C2CCCCCCC2)n1, C18H28N4OS

52
CNc1ncnc(C[C@H]2SCC[C@H]2C(=O)C2CCCCCCC2)n1 C18H28N4OS
N 2.1422 -3.2445 1.3579
C -3.0823 1.0905 -0.1508
C 2.7378 -2.1434 1.7812
C -3.5926 1.7068 1.1457
H 0.3421 -0.9893 0.9205
H -3.0615 2.2092 3.1468
N 2.1172 -2.2172 -0.8005
C 2.6789 -1.1566 -0.2325
N 3.0216 -1.0567 1.0592
H 0.4727 2.2690 -0.0837
H 1.0139 -5.0346 0.1905
C -2.8978 -0.4225 -0.1585
C 2.9407 0.0411 -1.0994
H -1.5492 -2.0036 0.2893
C -0.2574 0.7513 1.8932
C -2.6728 1.5635 2.3577
H 2.5713 -0.1563 -2.1040
H -2.1460 1.5765 -0.4423
S 3.1321 2.7986 -1.2610
C -1.2105 1.9351 2.0750
H -2.7358 -0.7256 -1.1920
H 1.9788 3.6069 -3.2108
H 2.5351 1.3476 0.5455
C 1.8438 -3.2265 0.0417
C -1.7534 -1.0069 0.6827
H -0.3225 0.1454 2.8016
C 2.3328 1.3253 -0.5234
H 0.7680 1.1282 1.8756
H 0.1849 -5.2771 -1.9546
H -3.7914 1.3417 -0.9427
C 1.6673 3.3223 -2.2089
H 4.0213 0.1803 -1.1548
C -0.4225 -0.2289 0.7205
C 0.7687 -4.3695 -1.8347
O -0.3263 -0.3675 -1.6485
H 3.0125 -2.1150 2.8285
H -2.0686 -1.1517 1.7164
H -1.1673 2.6113 1.2170
H -4.5718 1.2831 1.3832
N 1.2107 -4.2950 -0.4576
H -0.8208 2.5083 2.9180
H 1.6161 -4.3958 -2.5172
H -2.7208 0.5490 2.7554
C 0.8257 1.5295 -0.8060
H 1.0359 1.3879 -2.9397
C -0.0175 0.2683 -0.6613
H -3.8307 -0.8941 0.1628
C 0.7273 2.1283 -2.2032
H -0.2963 2.4206 -2.4392
H 0.1567 -3.5052 -2.0855
H -3.7547 2.7735 0.9686
H 1.2150 4.1845 -1.7214

Harmonic vibrations (cm^-1): 11, 31, 34, 44, 56, 84, 93, 103, 111, 116, 131, 165, 178, 183, 195, 209, 218, 244, 254, 267, 281, 298, 312, 348, 365, 374, 436, 449, 462, 465, 503, 506, 514, 520, 568, 588, 612, 629, 686, 706, 716, 761, 770, 795, 800, 818, 822, 826, 845, 852, 866, 883, 915, 948, 965, 969, 989, 994, 995, 1002, 1005, 1012, 1022, 1052, 1062, 1093, 1112, 1117, 1125, 1133, 1137, 1141, 1160, 1168, 1171, 1182, 1196, 1208, 1214, 1229, 1234, 1240, 1265, 1276, 1290, 1298, 1306, 1310, 1312, 1319, 1324, 1333, 1339, 1353, 1369, 1376, 1380, 1391, 1394, 1402, 1406, 1409, 1417, 1431, 1457, 1468, 1476, 1482, 1487, 1490, 1490, 1491, 1495, 1496, 1505, 1507, 1520, 1525, 1571, 1617, 1634, 1739, 3012, 3015, 3019, 3025, 3027, 3029, 3041, 3050, 3050, 3055, 3058, 3059, 3060, 3063, 3065, 3066, 3072, 3077, 3086, 3100, 3100, 3112, 3118, 3126, 3129, 3154, 3177, 3669
Zero-point energy: 1188.2 kJ/mol
Entropy at 298.15 K (vibrations below 60 cm^-1 counted as 60): 670.6 J/(mol K)
Rotational constants (GHz): 0.248, 0.207, 0.147

## CNc1ncnc(CO[C@]2(B(O)O)C[C@@H](/C=N/O)C[C@@H]2O)n1, C11H18BN5O5

40
CNc1ncnc(CO[C@]2(B(O)O)C[C@@H](/C=N/O)C[C@@H]2O)n1 C11H18BN5O5
C 0.4270 -0.4112 -0.9727
C -2.0727 0.9413 1.2149
N -3.1975 1.0583 3.6357
H 0.9070 -2.5202 -0.5624
H -2.9572 -0.5344 5.8208
O 2.7924 0.2759 -0.3524
H -0.4974 0.4428 -2.7275
H 2.7017 -1.6624 -1.9604
H -1.2687 -2.0540 -1.5237
H 4.0603 1.1150 -6.1331
H 0.9121 1.3561 -2.1954
O -0.8804 -0.3766 -0.3693
O 1.2700 0.1156 1.4237
H -1.9774 0.8879 6.1772
C -1.4183 0.9042 -0.1411
N -3.2303 1.5982 1.3187
H 1.7629 -2.6694 -3.0712
C -2.0324 0.4272 3.4095
H 0.3322 -0.0054 1.6689
C -3.7252 1.6170 2.5572
H 3.3827 0.5044 0.3697
H -0.5468 -0.6108 4.2494
N -1.4236 -0.1633 4.4435
C 1.3843 -0.5103 -3.2591
H -1.3020 -0.7330 6.4214
C 0.6413 -1.8757 -1.4065
H -4.6616 2.1419 2.6965
C 1.7344 -1.7779 -2.4488
O 4.0158 1.0710 -5.1760
H -0.6366 1.6721 -0.1545
N -1.4277 0.3479 2.2085
C -1.9487 -0.1297 5.7923
N 2.8120 0.3719 -4.9647
H -2.1620 1.1661 -0.8937
O -0.5229 -2.3665 -2.0462
B 1.5294 0.0181 0.1015
C 2.6038 0.2108 -3.7192
H 3.3083 0.5909 -2.9813
H 0.8059 -0.7851 -4.1379
C 0.5056 0.3515 -2.3125

Harmonic vibrations (cm^-1): 21, 28, 32, 50, 71, 75, 87, 109, 116, 139, 147, 165, 182, 193, 203, 215, 225, 232, 288, 315, 322, 347, 380, 391, 409, 442, 458, 463, 470, 482, 504, 520, 551, 569, 598, 642, 652, 680, 713, 727, 794, 824, 838, 873, 876, 895, 915, 956, 969, 972, 990, 1006, 1011, 1015, 1025, 1039, 1063, 1083, 1100, 1113, 1130, 1152, 1164, 1165, 1178, 1194, 1222, 1226, 1242, 1249, 1266, 1276, 1295, 1307, 1311, 1326, 1363, 1368, 1381, 1396, 1401, 1405, 1422, 1436, 1446, 1458, 1484, 1486, 1492, 1494, 1503, 1524, 1596, 1614, 1644, 1703, 3012, 3016, 3056, 3056, 3075, 3090, 3098, 3110, 3119, 3126, 3133, 3160, 3187, 3490, 3662, 3788, 3844, 3847
Zero-point energy: 841.9 kJ/mol
Entropy at 298.15 K (vibrations below 60 cm^-1 counted as 60): 644.8 J/(mol K)
Rotational constants (GHz): 0.658, 0.122, 0.118